**Tautomers (calculated, isolated molecules, 298.15 K, ±0.4 to 0.8 kcal/mol)**

tautomer A: tautomer B, ΔH (A to B) (kcal/mol), ΔG (A to B) (kcal/mol), B at equilibrium (%)
N#CN1CCC(Br)C=C1O: N#CN1CCC(Br)CC1=O, -16.4, -15.9, >99
[O-][N+](O)=C(Br)Cc1ccc(C(F)(F)F)cc1: O=[N+]([O-])C(Br)Cc1ccc(C(F)(F)F)cc1, -12.6, -12.6, >99
O=C(O)C1C=CC2=C(Br)C=NC2=C1: O=C(O)c1ccc2c(Br)c[nH]c2c1, -35.2, -35.0, >99
OC(O)=c1ccc2c(c1)N=CC=2Br: O=C(O)c1ccc2c(Br)c[nH]c2c1, -40.8, -40.7, >99
CC(c1cccnc1)c1c[nH]c(C(CO)=[N+]([O-])O)c1: CC(c1cccnc1)c1c[nH]c(C(CO)[N+](=O)[O-])c1, -7.3, -7.1, >99
C=C(O)Nc1cc(C(=C)O)no1: CC(=O)Nc1cc(C(C)=O)no1, -32.7, -33.9, >99
C=C(O)N=C1CC(C(=C)O)=NO1: CC(=O)Nc1cc(C(C)=O)no1, -40.3, -42.2, >99
CC(=O)N=c1cc(C(C)=O)[nH]o1: CC(=O)Nc1cc(C(C)=O)no1, -20.9, -21.5, >99
C=C(O)c1cc(NC(C)=O)on1: CC(=O)Nc1cc(C(C)=O)no1, -8.9, -9.8, >99
COC1C=C(O)OC1: COC1COC(=O)C1, -21.6, -21.4, >99
CCNC(O)C(=N)N(C)C: CCNC(=O)C(N)N(C)C, -16.1, -15.8, >99
CCN=C(O)C(N)N(C)C: CCNC(=O)C(N)N(C)C, -12.9, -13.2, >99
CCNC(O)=C(N)N(C)C: CCNC(=O)C(N)N(C)C, -26.7, -26.0, >99
C=C(O)OCC=NC=C(N)O: CC(=O)OCC=NCC(N)=O, -42.6, -42.6, >99
C=C(O)OCC=NCC(N)=O: CC(=O)OCC=NCC(N)=O, -27.9, -28.2, >99
CC(=O)OCC=NCC(=N)O: CC(=O)OCC=NCC(N)=O, -14.0, -13.6, >99
C=C(O)OCC=NCC(=N)O: CC(=O)OCC=NCC(N)=O, -40.6, -40.1, >99
O=C(Nc1cncnc1)C1C=CC=C2CCCN=C21: O=C(Nc1cncnc1)c1cccc2c1NCCC2, -25.7, -25.7, >99
OC(=Nc1cncnc1)C1C=CC=C2CCCN=C21: O=C(Nc1cncnc1)c1cccc2c1NCCC2, -35.3, -35.6, >99
OC(=Nc1cncnc1)c1cccc2c1NCCC2: O=C(Nc1cncnc1)c1cccc2c1NCCC2, -10.4, -10.2, >99
C=Cc1ncccc1OC(=C)O: C=Cc1ncccc1OC(C)=O, -24.1, -24.6, >99
NC(=O)C1C=NC(=S)C=N1: NC(=O)c1cnc(S)cn1, -27.3, -27.5, >99
NC(=O)c1c[nH]c(=S)cn1: NC(=O)c1cnc(S)cn1, -1.1, -1.6, 93
N=C(O)C1C=NC(=S)C=N1: NC(=O)c1cnc(S)cn1, -41.0, -41.6, >99
N=C(O)c1c[nH]c(=S)cn1: NC(=O)c1cnc(S)cn1, -14.2, -15.1, >99
O=C1CCC(Cl)CC1=CO: O=CC1CC(Cl)CCC1=O, 3.2, 2.3, 2
O=CC1=C(O)CCC(Cl)C1: O=CC1CC(Cl)CCC1=O, 4.0, 3.0, <1
O=CC1CC(Cl)CC=C1O: O=CC1CC(Cl)CCC1=O, -8.9, -8.9, >99
OC=C1CC(Cl)CC=C1O: O=CC1CC(Cl)CCC1=O, -10.3, -10.8, >99